Reaction thermochemistry, computed (gas phase, 298.15 K, ±0.03 eV)

reaction,ΔH (eV),Gibbs energy of reaction (eV)
Cc1ccnc(C=O)c1 + C#N -> Cc1ccnc(C(O)C#N)c1,-0.543,-0.058